Enthalpies of isomers, computed (gas phase, 298.15 K)

C9H18 (±0.19 kcal/mol)

| isomer | ΔH relative to the lowest isomer listed (kcal/mol) |
| --- | --- |
| CC(C)[C@@H]1CC[C@H](C)C1 | 0.0 |
| CC(C)[C@@H]1CC[C@@H](C)C1 | 0.2 |

C12H14BF3O2 (±0.3 kcal/mol)

| isomer | ΔH relative to the lowest isomer listed (kcal/mol) |
| --- | --- |
| OB(O)[C@@H]1CC[C@H](c2ccc(C(F)(F)F)cc2)C1 | 0.0 |
| OB(O)[C@@H]1CC[C@@H](c2ccc(C(F)(F)F)cc2)C1 | 0.1 |

C5H11NO3 (±0.4 kcal/mol)

| isomer | ΔH relative to the lowest isomer listed (kcal/mol) |
| --- | --- |
| NC(=O)[C@@H](CO)CCO | 0.0 |
| COC(=O)[C@@H](CN)CO | 9.5 |
| O=CN(CO)CCCO | 11.5 |
| COCCN(C=O)CO | 20.4 |
| COCN(C=O)CCO | 22.1 |
| O=NC(CCO)CCO | 70.9 |
| COC[C@@H](CCO)N=O | 81.2 |
| CC(C)[C@@H](C)O[N+](=O)[O-] | 92.1 |

C11H16N5OPS (±0.8 kcal/mol)

| isomer | ΔH relative to the lowest isomer listed (kcal/mol) |
| --- | --- |
| CNc1c(NC(C)=O)c(NP(C)C)nc2ncsc12 | 0.0 |
| CP(C)[C@@H]1[C@H](C#Cn2nnnc2CN)[C@@H]2SCO[C@@H]21 | 130.1 |

C13H20N2O (±0.3 kcal/mol)

| isomer | ΔH relative to the lowest isomer listed (kcal/mol) |
| --- | --- |
| c1c[nH]c(CN[C@@]23CCCO[C@H]2CCC3)c1 | 0.0 |
| c1c[nH]c(CN[C@@]23CCCO[C@@H]2CCC3)c1 | 0.9 |

C8H15NO2S (±0.2 kcal/mol)

| isomer | ΔH relative to the lowest isomer listed (kcal/mol) |
| --- | --- |
| C=C[C@@H](N/C=C/CC)S(C)(=O)=O | 0.0 |
| C=C[C@@H](N/C=C\CC)S(C)(=O)=O | 0.9 |

C9H11ClO (±0.5 kcal/mol)

| isomer | ΔH relative to the lowest isomer listed (kcal/mol) |
| --- | --- |
| OC[C@@H](CCl)c1ccccc1 | 0.0 |
| COc1cccc(CCCl)c1 | 5.8 |
| COc1ccc(CCCl)cc1 | 6.1 |
| CC(=O)C/C=C/C=C/C=C\Cl | 30.4 |
| C=C(C#CC)CO/C=C/CCl | 69.2 |

C7H6F3N3O3S (±0.3 kcal/mol)

| isomer | ΔH relative to the lowest isomer listed (kcal/mol) |
| --- | --- |
| O=S(=O)(c1ccc(F)nn1)[C@@H]1N[C@@]1(O)C(F)F | 0.0 |
| O=S(=O)(c1ccc(F)nn1)[C@@H]1N[C@]1(O)C(F)F | 2.7 |